**Enthalpies of isomers of C14H12F3N3O4, calculated (gas phase, 298.15 K, machine-learned potential, ±4 kJ/mol)**

isomer: relative enthalpy (kJ/mol)
N#Cc1cnnc(C(=O)OC2CCCCC2)c1C(=O)OC(F)(F)F: 116.6
C[C@@H](COC(=O)c1n[nH]c(C(=O)O)c1C(F)(F)F)c1ccccn1: 0.0